# Calculated electron affinities of radicals (gas phase, 298.15 K, ±0.5 kcal/mol)

| radical | anion | electron affinity (kcal/mol) |
| --- | --- | --- |
| [C]#CCC(C=O)=CC=C | [C-]#CCC(C=O)=CC=C | 73.5 |